Calculated enthalpies of homolysis of O=S(=O)(Nc1ccccc1C(F)F)c1c[nH]cn1 (gas phase, 298.15 K, machine-learned potential, ±3 kJ/mol)

bond	radicals formed	enthalpy of homolysis (kJ/mol)
C-H	O=S(=O)(Nc1ccccc1C(F)F)c1[c][nH]cn1 + hydrogen atom ([H])	515
C-H	O=S(=O)(Nc1ccccc1C(F)F)c1c[nH][c]n1 + hydrogen atom ([H])	494
C-H	O=S(=O)(Nc1[c]cccc1C(F)F)c1c[nH]cn1 + hydrogen atom ([H])	482
C-H	O=S(=O)(Nc1ccc[c]c1C(F)F)c1c[nH]cn1 + hydrogen atom ([H])	477
C-H	O=S(=O)(Nc1cc[c]cc1C(F)F)c1c[nH]cn1 + hydrogen atom ([H])	475
C-H	O=S(=O)(Nc1c[c]ccc1C(F)F)c1c[nH]cn1 + hydrogen atom ([H])	473
C-F	O=S(=O)(Nc1ccccc1[CH]F)c1c[nH]cn1 + fluorine atom ([F])	456
C-C	O=S(=O)(Nc1[c]cccc1)c1c[nH]cn1 + F[CH]F	451
C-N	[NH]S(=O)(=O)c1c[nH]cn1 + FC(F)c1[c]cccc1	449
N-H	O=S(=O)(Nc1ccccc1C(F)F)C1=C[N]C=N1 + hydrogen atom ([H])	421
C-H	O=S(=O)(Nc1ccccc1[C](F)F)c1c[nH]cn1 + hydrogen atom ([H])	406
N-H	O=S(=O)([N]c1ccccc1C(F)F)c1c[nH]cn1 + hydrogen atom ([H])	397
C-S	O=[S](=O)Nc1ccccc1C(F)F + [c]1c[nH]cn1	386
N-S	O=[S](=O)c1c[nH]cn1 + [NH]c1ccccc1C(F)F	273